Bond dissociation enthalpies of N#CC1CN1c1ccccc1 (computed, isolated molecules, 298.15 K, from a machine-learned potential, ±2 kJ/mol)

bond	radicals formed	bond dissociation enthalpy (kJ/mol)
C-N	N#CC1C[N]1 + phenyl radical ([c]1ccccc1)	400
C-H	N#C[C]1CN1c1ccccc1 + hydrogen atom ([H])	412
C-H	N#CC1[CH]N1c1ccccc1 + hydrogen atom ([H])	436
C-H	N#CC1CN1c1c[c]ccc1 + hydrogen atom ([H])	470
C-H	N#CC1CN1c1[c]cccc1 + hydrogen atom ([H])	475
C-H	N#CC1CN1c1cc[c]cc1 + hydrogen atom ([H])	475
C-C	[C]#N + [CH]1CN1c1ccccc1	513